Bond dissociation enthalpies (calculated, isolated molecules, 298.15 K, ±2 kJ/mol)

Nc1cc(S)n[nH]1:

{"bond": "C-N", "radicals_formed": "[NH2] + Sc1c[c][nH]n1", "bond_dissociation_enthalpy_kj_per_mol": 456.1}
{"bond": "C-S", "radicals_formed": "Nc1c[c]n[nH]1 + [SH]", "bond_dissociation_enthalpy_kj_per_mol": 383.8}
{"bond": "N-H", "radicals_formed": "[NH]c1cc(S)n[nH]1 + [H]", "bond_dissociation_enthalpy_kj_per_mol": 353.0}
{"bond": "C-H", "radicals_formed": "Nc1[c]c(S)n[nH]1 + [H]", "bond_dissociation_enthalpy_kj_per_mol": 507.5}
{"bond": "S-H", "radicals_formed": "Nc1cc([S])n[nH]1 + [H]", "bond_dissociation_enthalpy_kj_per_mol": 336.2}
{"bond": "N-H", "radicals_formed": "NC1=CC(S)=N[N]1 + [H]", "bond_dissociation_enthalpy_kj_per_mol": 362.9}

O=C(O)c1cc(C(=O)O)[nH]n1:

{"bond": "C-O", "radicals_formed": "O=[C]c1cc(C(=O)O)[nH]n1 + [OH]", "bond_dissociation_enthalpy_kj_per_mol": 458.0}
{"bond": "C-C", "radicals_formed": "O=[C]O + O=C(O)c1c[c]n[nH]1", "bond_dissociation_enthalpy_kj_per_mol": 460.7}
{"bond": "C-C", "radicals_formed": "O=C(O)c1c[c][nH]n1 + O=[C]O", "bond_dissociation_enthalpy_kj_per_mol": 475.2}
{"bond": "C-O", "radicals_formed": "O=[C]c1cc(C(=O)O)n[nH]1 + [OH]", "bond_dissociation_enthalpy_kj_per_mol": 465.5}
{"bond": "O-H", "radicals_formed": "[O]C(=O)c1cc(C(=O)O)[nH]n1 + [H]", "bond_dissociation_enthalpy_kj_per_mol": 463.4}
{"bond": "C-H", "radicals_formed": "O=C(O)c1[c]c(C(=O)O)[nH]n1 + [H]", "bond_dissociation_enthalpy_kj_per_mol": 516.0}
{"bond": "O-H", "radicals_formed": "[O]C(=O)c1cc(C(=O)O)n[nH]1 + [H]", "bond_dissociation_enthalpy_kj_per_mol": 472.8}
{"bond": "N-H", "radicals_formed": "O=C(O)C1=CC(C(=O)O)=N[N]1 + [H]", "bond_dissociation_enthalpy_kj_per_mol": 483.1}

O=C(O)c1cc(C(F)(F)F)n[nH]1:

{"bond": "C-O", "radicals_formed": "O=[C]c1cc(C(F)(F)F)n[nH]1 + [OH]", "bond_dissociation_enthalpy_kj_per_mol": 465.2}
{"bond": "C-C", "radicals_formed": "O=[C]O + FC(F)(F)c1c[c][nH]n1", "bond_dissociation_enthalpy_kj_per_mol": 476.2}
{"bond": "C-C", "radicals_formed": "O=C(O)c1c[c]n[nH]1 + F[C](F)F", "bond_dissociation_enthalpy_kj_per_mol": 474.8}
{"bond": "C-F", "radicals_formed": "O=C(O)c1cc([C](F)F)n[nH]1 + [F]", "bond_dissociation_enthalpy_kj_per_mol": 507.3}
{"bond": "O-H", "radicals_formed": "[O]C(=O)c1cc(C(F)(F)F)n[nH]1 + [H]", "bond_dissociation_enthalpy_kj_per_mol": 473.1}
{"bond": "C-H", "radicals_formed": "O=C(O)c1[c]c(C(F)(F)F)n[nH]1 + [H]", "bond_dissociation_enthalpy_kj_per_mol": 514.4}
{"bond": "N-H", "radicals_formed": "O=C(O)C1=CC(C(F)(F)F)=N[N]1 + [H]", "bond_dissociation_enthalpy_kj_per_mol": 496.6}

O=C(O)c1cc(CO)n[nH]1:

{"bond": "C-O", "radicals_formed": "O=[C]c1cc(CO)n[nH]1 + [OH]", "bond_dissociation_enthalpy_kj_per_mol": 463.1}
{"bond": "C-C", "radicals_formed": "O=[C]O + OCc1c[c][nH]n1", "bond_dissociation_enthalpy_kj_per_mol": 474.9}
{"bond": "C-C", "radicals_formed": "O=C(O)c1c[c]n[nH]1 + [CH2]O", "bond_dissociation_enthalpy_kj_per_mol": 441.8}
{"bond": "C-O", "radicals_formed": "[CH2]c1cc(C(=O)O)[nH]n1 + [OH]", "bond_dissociation_enthalpy_kj_per_mol": 349.7}
{"bond": "O-H", "radicals_formed": "[O]C(=O)c1cc(CO)n[nH]1 + [H]", "bond_dissociation_enthalpy_kj_per_mol": 469.4}
{"bond": "C-H", "radicals_formed": "O=C(O)c1[c]c(CO)n[nH]1 + [H]", "bond_dissociation_enthalpy_kj_per_mol": 509.0}
{"bond": "C-H", "radicals_formed": "O=C(O)c1cc([CH]O)n[nH]1 + [H]", "bond_dissociation_enthalpy_kj_per_mol": 348.2}
{"bond": "O-H", "radicals_formed": "[O]Cc1cc(C(=O)O)[nH]n1 + [H]", "bond_dissociation_enthalpy_kj_per_mol": 441.6}
{"bond": "N-H", "radicals_formed": "O=C(O)C1=CC(CO)=N[N]1 + [H]", "bond_dissociation_enthalpy_kj_per_mol": 462.5}